## Calculated torsional profiles of C#C[C@@H]1CCC=C1C(C)C (gas phase, the rest relaxed at each angle, atoms numbered as in the SMILES, hydrogens last, ±0.1 kcal/mol)

C6-C7-C8-C9 angle (degrees): relative energy (kcal/mol)
-150: 1.8
-120: 0.7
-90: 1.2
-60: 1.7
-30: 0.6
0: 0.0
30: 1.2
60: 2.8
90: 1.5
120: 0.8
150: 1.3
180: 2.7